Conformers (calculated, isolated molecules, atoms numbered as in the SMILES, hydrogens last, from a machine-learned potential, ±0.4 kJ/mol):

CC(=O)NCNc1ccccc1

conformer: shape | relative energy (kJ/mol)
- 1: C1-C2-N4-C5 -175°; C2-N4-C5-N6 66°; N4-C5-N6-C7 59°; C5-N6-C7-C8 29° | 0.00
- 2: C1-C2-N4-C5 170°; C2-N4-C5-N6 -62°; N4-C5-N6-C7 -58°; C5-N6-C7-C8 151° | 0.08
- 3: C1-C2-N4-C5 175°; C2-N4-C5-N6 -66°; N4-C5-N6-C7 -60°; C5-N6-C7-C8 150° | 0.08
- 4: C1-C2-N4-C5 -177°; C2-N4-C5-N6 122°; N4-C5-N6-C7 -85°; C5-N6-C7-C8 -169° | 7.55
- 5: C1-C2-N4-C5 177°; C2-N4-C5-N6 -68°; N4-C5-N6-C7 -177°; C5-N6-C7-C8 -161° | 11.13

Oc1csc(Cl)n1

- 1: H8-O1-C2-C3 179° | 0.00
- 2: H8-O1-C2-C3 -1° | 13.11

COC(C)(OC)C(N)=O

- 1: C1-O2-C3-C4 172°; O2-C3-O5-C6 -62°; O2-C3-C7-N8 -128°; C3-C7-N8-H19 3° | 0.00
- 2: C1-O2-C3-C4 60°; O2-C3-O5-C6 174°; O2-C3-C7-N8 20°; C3-C7-N8-H19 177° | 10.41
- 3: C1-O2-C3-C4 -52°; O2-C3-O5-C6 46°; O2-C3-C7-N8 -149°; C3-C7-N8-H19 -176° | 13.91
- 4: C1-O2-C3-C4 -171°; O2-C3-O5-C6 -162°; O2-C3-C7-N8 35°; C3-C7-N8-H19 -14° | 16.36
- 5: C1-O2-C3-C4 61°; O2-C3-O5-C6 178°; O2-C3-C7-N8 -55°; C3-C7-N8-H19 180° | 20.95

COC[C@@H](C=O)[Si](C)(C)C

- 1: C1-O2-C3-C4 178°; O2-C3-C4-C5 -174°; C3-C4-C5-O6 22°; C3-C4-Si7-C8 -158° | 0.00
- 2: C1-O2-C3-C4 179°; O2-C3-C4-C5 -73°; C3-C4-C5-O6 -157°; C3-C4-Si7-C8 39° | 1.30
- 3: C1-O2-C3-C4 -180°; O2-C3-C4-C5 61°; C3-C4-C5-O6 -154°; C3-C4-Si7-C8 48° | 2.70
- 4: C1-O2-C3-C4 -68°; O2-C3-C4-C5 87°; C3-C4-C5-O6 35°; C3-C4-Si7-C8 -50° | 5.46
- 5: C1-O2-C3-C4 -75°; O2-C3-C4-C5 -172°; C3-C4-C5-O6 23°; C3-C4-Si7-C8 80° | 5.52

C=C[C@@H](N/C=C/c1ccc(Cl)cc1)OC(C)=O

- 1: C1-C2-C3-N4 19°; C2-C3-N4-C5 -169°; C3-N4-C5-C6 -151°; C5-C6-C7-C8 -19°; C2-C3-O14-C15 147° | 0.00
- 2: C1-C2-C3-N4 19°; C2-C3-N4-C5 -171°; C3-N4-C5-C6 13°; C5-C6-C7-C8 -15°; C2-C3-O14-C15 115° | 1.75
- 3: C1-C2-C3-N4 -146°; C2-C3-N4-C5 62°; C3-N4-C5-C6 -5°; C5-C6-C7-C8 -157°; C2-C3-O14-C15 166° | 3.20
- 4: C1-C2-C3-N4 123°; C2-C3-N4-C5 -171°; C3-N4-C5-C6 -152°; C5-C6-C7-C8 163°; C2-C3-O14-C15 146° | 4.06
- 5: C1-C2-C3-N4 111°; C2-C3-N4-C5 59°; C3-N4-C5-C6 143°; C5-C6-C7-C8 161°; C2-C3-O14-C15 169° | 4.10

C=C[C@@H](N/C=C\c1ccc(Cl)cc1)OC(C)=O

- 1: C1-C2-C3-N4 21°; C2-C3-N4-C5 65°; C3-N4-C5-C6 156°; C5-C6-C7-C8 -149°; C2-C3-O14-C15 166° | 0.00
- 2: C1-C2-C3-N4 -122°; C2-C3-N4-C5 -170°; C3-N4-C5-C6 -154°; C5-C6-C7-C8 -37°; C2-C3-O14-C15 140° | 1.59
- 3: C1-C2-C3-N4 134°; C2-C3-N4-C5 -167°; C3-N4-C5-C6 -156°; C5-C6-C7-C8 40°; C2-C3-O14-C15 -67° | 4.39
- 4: C1-C2-C3-N4 112°; C2-C3-N4-C5 59°; C3-N4-C5-C6 156°; C5-C6-C7-C8 -149°; C2-C3-O14-C15 166° | 5.52
- 5: C1-C2-C3-N4 22°; C2-C3-N4-C5 -136°; C3-N4-C5-C6 172°; C5-C6-C7-C8 38°; C2-C3-O14-C15 157° | 5.68